Calculated proton affinities of CN(C)C1CCCCC1C(F)(F)F (gas phase, 298.15 K, ±0.02 eV):

ion formed	atom	proton affinity (eV)
C[NH+](C)C1CCCCC1C(F)(F)F	N	10.025